Vibrations of O=C[C@H]1CCC=C1CCO, C8H12O2, computed (gas phase, harmonic)

Vibrational wavenumbers, cm⁻¹: 59, 91, 131, 173, 187, 226, 257, 318, 364, 438, 506, 529, 617, 646, 744, 784, 834, 870, 893, 928, 933, 955, 977, 1010, 1047, 1061, 1091, 1106, 1155, 1180, 1204, 1247, 1254, 1256, 1304, 1331, 1346, 1370, 1374, 1407, 1424, 1448, 1475, 1490, 1506, 1514, 1700, 1767, 2930, 2998, 3014, 3033, 3042, 3058, 3087, 3088, 3096, 3111, 3197, 3762
Zero-point energy: 118.6 kcal/mol
Entropy at 298.15 K (vibrations below 60 cm^-1 counted as 60): 405.7 J/(mol K)
Rotational constants (GHz): 2.059, 1.106, 0.915